**Conformers of CP(C)C1=C[C@H](c2ccc(C#N)cc2)C1 (computed, gas phase, atoms numbered as in the SMILES, hydrogens last, ±0.004 eV)**

conformer	shape	ΔE (eV)
1	C1-P2-C4-C5 121°; C5-C6-C7-C8 -36°	0.000
2	C1-P2-C4-C5 -121°; C5-C6-C7-C8 143°	0.006
3	C1-P2-C4-C5 -126°; C5-C6-C7-C8 -35°	0.022